Calculated isomers (isolated molecules, 298.15 K):

**C14H27N3O4S (±1.3 kJ/mol)**

{"isomer": "CN(COCO)[C@@H]1C[C@@H]2N[C@H](C(C)(C)C)S[C@@H]2O[C@@H]1C(N)=O", "delta_h_relative_to_the_lowest_isomer_listed_kj_per_mol": 15}
{"isomer": "CN(COCO)[C@@H]1C[C@@H]2N[C@@H](C(C)(C)C)S[C@@H]2O[C@H]1C(N)=O", "delta_h_relative_to_the_lowest_isomer_listed_kj_per_mol": 1}
{"isomer": "CN(COCO)[C@@H]1C[C@@H]2N[C@H](C(C)(C)C)S[C@H]2O[C@@H]1C(N)=O", "delta_h_relative_to_the_lowest_isomer_listed_kj_per_mol": 31}
{"isomer": "CN(COCO)[C@@H]1C[C@@H]2N[C@H](C(C)(C)C)S[C@@H]2O[C@H]1C(N)=O", "delta_h_relative_to_the_lowest_isomer_listed_kj_per_mol": 0}

**C7H7F3O4 (±1 kJ/mol)**

{"isomer": "CC(=O)O[C@@H]1C[C@H](C(F)(F)F)C(=O)O1", "delta_h_relative_to_the_lowest_isomer_listed_kj_per_mol": 3}
{"isomer": "CC(=O)O[C@@H]1C[C@@H](C(F)(F)F)C(=O)O1", "delta_h_relative_to_the_lowest_isomer_listed_kj_per_mol": 0}

**C6H9N3O2S (±2 kJ/mol)**

{"isomer": "CS(=O)(=O)c1ccnc(CN)n1", "delta_h_relative_to_the_lowest_isomer_listed_kj_per_mol": 0}
{"isomer": "CS(=O)(=O)C[C@@](N)(C#N)CC#N", "delta_h_relative_to_the_lowest_isomer_listed_kj_per_mol": 23}

**C10H24N4O2Si (±1.1 kJ/mol)**

{"isomer": "C[Si](C)(CNCN)O[C@H]1[C@@H](C(N)=O)CC[C@@H]1N", "delta_h_relative_to_the_lowest_isomer_listed_kj_per_mol": 10}
{"isomer": "C[Si](C)(CNCN)O[C@@H]1[C@H](N)CC[C@@H]1C(N)=O", "delta_h_relative_to_the_lowest_isomer_listed_kj_per_mol": 8}
{"isomer": "C[Si](C)(CNCN)O[C@@H]1[C@@H](N)CC[C@H]1C(N)=O", "delta_h_relative_to_the_lowest_isomer_listed_kj_per_mol": 4}
{"isomer": "C[Si](C)(CNCN)O[C@@H]1[C@@H](C(N)=O)CC[C@@H]1N", "delta_h_relative_to_the_lowest_isomer_listed_kj_per_mol": 0}

**C4H12O3SSi (±0.8 kJ/mol)**

{"isomer": "CO[C@@](O)(C[SiH3])[S@@](C)=O", "delta_h_relative_to_the_lowest_isomer_listed_kj_per_mol": 6}
{"isomer": "CO[C@@](O)(C[SiH3])[S@](C)=O", "delta_h_relative_to_the_lowest_isomer_listed_kj_per_mol": 0}

**C11H13ClFN (±3 kJ/mol)**

{"isomer": "CN(/C=C/CF)Cc1ccc(Cl)cc1", "delta_h_relative_to_the_lowest_isomer_listed_kj_per_mol": 9}
{"isomer": "CN(/C=C/c1ccc(Cl)cc1)CCF", "delta_h_relative_to_the_lowest_isomer_listed_kj_per_mol": 0}